# Calculated bond lengths and angles (isolated molecules, atoms numbered as in the SMILES, hydrogens last)

## FC(F)(F)[C@@H]1CCC[C@@H]2CCOC[C@@]21Oc1ccnnc1

bond	length (Å)
F1-C2	1.342
C2-F3	1.332
C2-F4	1.342
C2-C5	1.520
C5-C6	1.533
C6-C7	1.520
C7-C8	1.520
C8-C9	1.530
C9-C10	1.530
C10-C11	1.516
C11-O12	1.415
O12-C13	1.406
C13-C14	1.536
C14-O15	1.441
O15-C16	1.344
C16:C17	1.381
C17:C18	1.399
C18:N19	1.323
N19:N20	1.341
N20:C21	1.319
C14-C5	1.546
C21:C16	1.409
C14-C9	1.544

angle	value (degrees)
F1-C2-F3	106.9
F1-C2-F4	106.6
F1-C2-C5	109.6
F3-C2-F4	107.2
F3-C2-C5	113.5
F4-C2-C5	112.6
C2-C5-C6	109.2
C2-C5-C14	115.2
C6-C5-C14	112.7
C5-C6-C7	110.8
C6-C7-C8	110.2
C7-C8-C9	111.4
C8-C9-C10	112.2
C8-C9-C14	112.3

## FC(F)(F)[C@@H]1CCC[C@@H]2CCOC[C@]21Oc1ccnnc1

bond	length (Å)
F1-C2	1.336
C2-F3	1.344
C2-F4	1.339
C2-C5	1.515
C5-C6	1.534
C6-C7	1.522
C7-C8	1.521
C8-C9	1.522
C9-C10	1.523
C10-C11	1.514
C11-O12	1.418
O12-C13	1.406
C13-C14	1.532
C14-O15	1.445
O15-C16	1.360
C16:C17	1.377
C17:C18	1.395
C18:N19	1.328
N19:N20	1.336
N20:C21	1.324
C14-C5	1.546
C21:C16	1.400
C14-C9	1.547

angle	value (degrees)
F1-C2-F3	106.9
F1-C2-F4	107.0
F1-C2-C5	113.0
F3-C2-F4	106.1
F3-C2-C5	113.0
F4-C2-C5	110.4
C2-C5-C6	108.7
C2-C5-C14	116.5
C6-C5-C14	110.9
C5-C6-C7	111.3
C6-C7-C8	110.7
C7-C8-C9	111.1
C8-C9-C10	112.1
C8-C9-C14	112.2

## CO[C@@H]1CCC[C@H]1C

bond	length (Å)
C1-O2	1.409
O2-C3	1.410
C3-C4	1.533
C4-C5	1.546
C5-C6	1.542
C6-C7	1.526
C7-C8	1.515
C7-C3	1.520

angle	value (degrees)
C1-O2-C3	112.4
O2-C3-C4	114.7
O2-C3-C7	110.1
C4-C3-C7	104.3
C3-C4-C5	105.0
C4-C5-C6	105.7
C5-C6-C7	104.9
C6-C7-C8	115.2
C6-C7-C3	101.9
C8-C7-C3	113.8

## CC(=O)CCc1cccc(CF)c1

bond	length (Å)
C1-C2	1.505
C2=O3	1.212
C2-C4	1.516
C4-C5	1.527
C5-C6	1.506
C6:C7	1.395
C7:C8	1.391
C8:C9	1.390
C9:C10	1.393
C10-C11	1.495
C11-F12	1.396
C10:C13	1.393
C13:C6	1.394

angle	value (degrees)
C1-C2-O3	122.0
C1-C2-C4	116.2
O3-C2-C4	121.8
C2-C4-C5	113.5
C4-C5-C6	111.9
C5-C6-C7	121.4
C5-C6-C13	120.1
C7-C6-C13	118.5
C6-C7-C8	120.6
C7-C8-C9	120.2
C8-C9-C10	120.0
C9-C10-C11	120.6
C9-C10-C13	119.3
C11-C10-C13	120.1

## CS[C@@]1(C)C[C@@H](C(C)=O)[C@H](NC(=O)c2cnnnc2)O1

bond	length (Å)
C1-S2	1.802
S2-C3	1.839
C3-C4	1.508
C3-C5	1.521
C5-C6	1.524
C6-C7	1.531
C7-C8	1.502
C7=O9	1.212
C6-C10	1.539
C10-N11	1.455
N11-C12	1.349
C12=O13	1.222
C12-C14	1.495
C14:C15	1.381
C15:N16	1.337
N16:N17	1.320
N17:N18	1.326
N18:C19	1.333
C10-O20	1.415
O20-C3	1.428
C19:C14	1.385

angle	value (degrees)
C1-S2-C3	102.3
S2-C3-C4	111.8
S2-C3-C5	112.7
S2-C3-O20	104.0
C4-C3-C5	115.4
C4-C3-O20	108.1
C5-C3-O20	103.7
C3-C5-C6	102.2
C5-C6-C7	112.3
C5-C6-C10	102.5
C7-C6-C10	116.6
C6-C7-C8	118.6
C6-C7-O9	119.2
C8-C7-O9	122.0

## C#C[C@@H]1CCN[C@@H]2CC[C@@H]2C1

bond	length (Å)
C1#C2	1.206
C2-C3	1.465
C3-C4	1.537
C4-C5	1.521
C5-N6	1.460
N6-C7	1.451
C7-C8	1.541
C8-C9	1.544
C9-C10	1.546
C10-C11	1.515
C11-C3	1.539
C10-C7	1.553

angle	value (degrees)
C1-C2-C3	178.8
C2-C3-C4	109.1
C2-C3-C11	110.4
C4-C3-C11	112.1
C3-C4-C5	115.4
C4-C5-N6	113.5
C5-N6-C7	112.5
N6-C7-C8	112.0
N6-C7-C10	112.8
C8-C7-C10	88.6
C7-C8-C9	89.4
C8-C9-C10	88.8
C9-C10-C11	117.9
C9-C10-C7	88.8